**Computed proton affinities (gas phase, 298.15 K, from a machine-learned potential, ±2 kJ/mol)**

**CN(C)c1cccc(Cc2ccccc2)c1**

ion formed	atom	proton affinity (kJ/mol)
C[NH+](C)c1cccc(Cc2ccccc2)c1	N	958

**COC(=O)c1cccc(C(C)(C)C)c1**

ion formed	atom	proton affinity (kJ/mol)
COC(=[OH+])c1cccc(C(C)(C)C)c1	O	861

**COC(=O)c1cccc(OC(C)=O)c1**

ion formed	atom	proton affinity (kJ/mol)
COC(=[OH+])c1cccc(OC(C)=O)c1	O	854
COC(=O)c1cccc(OC(C)=[OH+])c1	O	834
C[OH+]C(=O)c1cccc(OC(C)=O)c1	O	768
COC(=O)c1cccc([OH+]C(C)=O)c1	O	757

**COC(=O)c1cccc(S(C)(=O)=O)c1**

ion formed	atom	proton affinity (kJ/mol)
COC(=O)c1cccc(S(C)(=O)=[OH+])c1	O	826
COC(=[OH+])c1cccc(S(C)(=O)=O)c1	O	825
C[OH+]C(=O)c1cccc(S(C)(=O)=O)c1	O	741